**Electron affinities of radicals (computed, gas phase, 298.15 K, from a machine-learned potential, ±2 kJ/mol)**

radical: anion; electron affinity (kJ/mol)
C=CC(=O)[CH]F: C=CC(=O)[CH-]F; 191
[C]#CCCC(O)C(O)O: [C-]#CCCC(O)C(O)O; 334
C#CCCC([O])C(O)O: C#CCCC([O-])C(O)O; 282
C#CCCC(O)C([O])O: C#CCCC(O)C([O-])O; 291
CO[SiH2][NH]: CO[SiH2][NH-]; 221